Geometry (computed, isolated molecules, Å, at the energy minimum):

NS(=O)(=O)CCF, C2H6FNO2S

13
NS(=O)(=O)CCF C2H6FNO2S
O 1.521 -0.799 -1.763
H 0.902 -1.486 0.819
H 0.822 1.687 -1.535
S 0.286 -0.440 -1.149
H 1.370 0.223 0.841
C 0.562 -0.470 0.613
N -0.003 1.107 -1.569
H -1.501 -0.823 1.107
C -0.681 -0.180 1.416
F -1.077 1.140 1.214
H -0.799 1.509 -1.094
H -0.484 -0.303 2.479
O -0.919 -1.165 -1.379

Rotational constants (GHz): 3.927, 1.660, 1.558

CC(=O)O[C@@H]1C[C@@H](C(=O)O)OC1=O, C7H8O6

21
CC(=O)O[C@@H]1C[C@@H](C(=O)O)OC1=O C7H8O6
H 0.995 0.263 0.743
H -0.765 -2.844 -0.775
C -0.231 -0.705 -0.762
C -0.108 2.344 -0.165
H -0.988 3.897 0.984
O -1.074 -0.458 2.655
C -0.058 0.112 0.505
O -0.740 1.353 0.508
C -0.875 3.625 -0.063
O 1.991 -2.345 0.817
H -0.348 4.403 -0.601
O -0.744 -2.048 1.107
H 0.529 -0.511 -1.513
H 2.561 -3.474 -1.107
O 1.622 -3.267 -1.202
C 1.257 -2.595 -0.098
C -0.183 -2.131 -0.198
H -1.217 -0.512 -1.183
C -0.680 -0.772 1.579
H -1.871 3.488 -0.477
O 0.926 2.176 -0.754

Rotational constants (GHz): 1.393, 0.518, 0.426